Bond dissociation enthalpies of COC1CC(Cl)CCC1S(C)(=O)=O (calculated, gas phase, 298.15 K, machine-learned potential, ±0.02 eV)

bond: radicals formed | bond dissociation enthalpy (eV)
- C-S: COC1CC(Cl)CCC1[S](=O)=O + methyl radical ([CH3]) | 3.094
- C-S: COC1[CH]CCC(Cl)C1 + C[S](=O)=O | 3.137
- C-O: methyl radical ([CH3]) + CS(=O)(=O)C1CCC(Cl)CC1[O] | 3.684
- C-Cl: COC1C[CH]CCC1S(C)(=O)=O + chlorine atom ([Cl]) | 3.696
- C-O: methoxy radical (C[O]) + CS(=O)(=O)C1[CH]CC(Cl)CC1 | 3.727
- C-H: CO[C]1CC(Cl)CCC1S(C)(=O)=O + hydrogen atom ([H]) | 4.055
- C-H: [CH2]OC1CC(Cl)CCC1S(C)(=O)=O + hydrogen atom ([H]) | 4.189
- C-H: COC1C[C](Cl)CCC1S(C)(=O)=O + hydrogen atom ([H]) | 4.207
- C-H: COC1CC(Cl)[CH]CC1S(C)(=O)=O + hydrogen atom ([H]) | 4.276
- C-H: COC1CC(Cl)CC[C]1S(C)(=O)=O + hydrogen atom ([H]) | 4.293
- C-H: COC1[CH]C(Cl)CCC1S(C)(=O)=O + hydrogen atom ([H]) | 4.313
- C-H: COC1CC(Cl)C[CH]C1S(C)(=O)=O + hydrogen atom ([H]) | 4.324
- C-H: [CH2]S(=O)(=O)C1CCC(Cl)CC1OC + hydrogen atom ([H]) | 4.518